Computed electron affinities of radicals (gas phase, 298.15 K, ±0.02 eV)

radical	anion	electron affinity (eV)
CC[N]C	CC[N-]C	0.653
OCC1CN([S])CCO1	OCC1CN([S-])CCO1	1.628
COC(=O)[CH]OC(=O)NCCc1ccccc1	COC(=O)[CH-]OC(=O)NCCc1ccccc1	1.810
[O]CC1CN(S)CCO1	[O-]CC1CN(S)CCO1	2.171
COC(=O)COC(=O)[N]CCc1ccccc1	COC(=O)COC(=O)[N-]CCc1ccccc1	3.015